## Calculated geometry and vibrations (isolated molecules, Å, at the energy minimum)

### O=C[C@@]12N[C@@H](C(=O)O[C@@H]3CCCCCCO3)O[C@H]1O[C@@H]([N+](=O)[O-])O2, C13H18N2O9

Harmonic vibrations (cm^-1): 15, 18, 21, 46, 58, 76, 83, 101, 123, 139, 157, 186, 205, 227, 231, 242, 250, 271, 295, 325, 349, 354, 371, 383, 409, 431, 442, 491, 499, 540, 560, 586, 618, 660, 681, 689, 721, 747, 750, 790, 792, 807, 832, 857, 858, 886, 903, 943, 950, 958, 960, 968, 986, 990, 1012, 1021, 1047, 1050, 1062, 1100, 1115, 1128, 1135, 1154, 1156, 1180, 1212, 1213, 1222, 1229, 1254, 1266, 1274, 1290, 1309, 1317, 1332, 1342, 1348, 1357, 1369, 1374, 1390, 1393, 1397, 1398, 1408, 1412, 1419, 1424, 1438, 1463, 1484, 1487, 1491, 1498, 1505, 1508, 1515, 1644, 1769, 1829, 2979, 3023, 3030, 3036, 3042, 3047, 3049, 3061, 3064, 3070, 3078, 3079, 3082, 3098, 3102, 3112, 3122, 3518
Zero-point energy: 874 kJ/mol
Entropy at 298.15 K (vibrations below 60 cm^-1 counted as 60): 637.2 J/(mol K)
Rotational constants (GHz): 0.805, 0.096, 0.093

42
C13H18N2O9
H -6.422 0.760 0.661
C 1.578 0.272 -0.299
C -2.789 -0.786 1.665
H -2.095 1.140 -1.794
H 1.557 -0.752 0.077
O -1.603 -0.809 1.880
H 5.583 1.458 -0.040
N -2.405 1.223 0.314
O -7.524 -0.742 2.067
H 2.176 2.228 0.218
O 2.134 0.333 -1.567
O -0.402 -1.273 -1.272
C -5.635 0.105 1.026
C 3.732 0.902 0.908
C 4.644 0.982 -0.327
H 3.476 -1.675 -0.188
H 4.181 1.634 -1.067
O -4.569 0.848 1.565
O -5.597 -1.368 2.863
N -6.306 -0.749 2.094
C 2.260 1.228 0.649
H 1.707 1.224 1.590
C -4.063 -0.041 -0.414
H 4.082 1.616 1.655
O -5.163 -0.792 0.044
O -3.018 -0.596 -1.132
H 5.473 -0.174 -1.938
C -2.043 0.460 -0.942
H 3.816 -0.081 1.380
C -3.409 0.373 0.861
H 4.260 -2.272 -1.620
H 5.759 -0.851 -0.352
C 5.001 -0.365 -0.971
H 1.939 -1.653 -2.100
C 3.862 -1.364 -1.161
O 0.204 0.719 -0.387
H -1.585 1.254 0.909
H 3.068 -0.654 -3.035
C 2.715 -0.888 -2.032
H -4.447 0.849 -0.933
C -0.659 -0.169 -0.890
H -3.472 -1.556 2.036

### O=C[C@@]12N[C@@H](C(=O)O[C@H]3CCCCCCO3)O[C@@H]1O[C@H]([N+](=O)[O-])O2, C13H18N2O9

Harmonic vibrations (cm^-1): 12, 20, 23, 31, 50, 62, 77, 90, 96, 110, 132, 163, 184, 205, 240, 242, 249, 285, 297, 305, 326, 348, 381, 400, 418, 433, 456, 486, 502, 518, 538, 557, 620, 707, 714, 736, 743, 756, 759, 788, 813, 823, 836, 849, 875, 886, 906, 914, 931, 933, 947, 957, 978, 994, 1004, 1024, 1048, 1066, 1069, 1107, 1118, 1123, 1130, 1160, 1175, 1182, 1204, 1212, 1223, 1252, 1258, 1274, 1279, 1300, 1311, 1323, 1331, 1349, 1354, 1361, 1375, 1378, 1390, 1391, 1395, 1396, 1400, 1405, 1408, 1411, 1422, 1440, 1480, 1482, 1492, 1496, 1502, 1511, 1520, 1644, 1794, 1813, 2993, 3015, 3020, 3029, 3035, 3048, 3050, 3058, 3069, 3074, 3077, 3083, 3103, 3108, 3125, 3138, 3165, 3500
Zero-point energy: 874 kJ/mol
Entropy at 298.15 K (vibrations below 60 cm^-1 counted as 60): 648.0 J/(mol K)
Rotational constants (GHz): 0.596, 0.112, 0.103

42
C13H18N2O9
C -3.138 1.146 1.519
O -5.230 -0.852 -0.187
N -5.936 0.109 0.046
H 1.641 1.181 -1.882
O -4.516 0.900 1.797
H 1.789 -2.753 0.186
H 3.979 -3.320 1.136
C 4.427 -1.806 -0.330
C 4.550 -0.281 -0.531
H 4.452 0.226 0.430
C -2.518 3.197 0.076
H 4.059 1.268 -1.929
H 1.822 -2.426 1.916
H -2.752 1.742 2.342
H -6.159 1.900 1.085
O -1.437 3.399 -0.407
O -2.366 0.018 1.399
O -4.537 2.014 -0.156
H 3.915 -2.251 -1.190
H 3.501 -0.312 -2.411
C 2.204 0.742 -1.057
O -0.655 -2.100 -0.167
H 1.427 -1.286 -1.179
C -5.299 1.322 0.760
C 1.422 -0.423 -0.510
H -2.997 -1.079 -0.233
O 1.870 -0.766 0.749
C 3.749 -2.266 0.960
C 3.596 0.356 -1.549
O 0.048 0.032 -0.405
N -2.472 0.901 -0.733
H 5.432 -2.230 -0.337
C 2.243 -2.129 0.957
C -3.149 1.810 0.118
C -0.867 -0.918 -0.202
H -3.129 3.995 0.524
H 5.563 -0.075 -0.882
H 4.160 -1.708 1.804
H 2.269 1.491 -0.266
H -1.591 1.320 -1.016
C -2.255 -0.324 0.002
O -7.111 0.238 -0.247

### O=C[C@@]12N[C@@H](C(=O)O[C@H]3CCCCCCO3)O[C@H]1O[C@@H]([N+](=O)[O-])O2, C13H18N2O9

Harmonic vibrations (cm^-1): 18, 22, 33, 42, 57, 59, 67, 92, 120, 150, 166, 194, 199, 220, 229, 238, 255, 275, 297, 322, 340, 358, 364, 390, 408, 418, 451, 488, 501, 553, 574, 592, 636, 673, 685, 691, 714, 746, 756, 784, 793, 799, 830, 846, 860, 878, 904, 916, 922, 947, 960, 962, 984, 986, 1004, 1019, 1043, 1052, 1065, 1098, 1101, 1124, 1137, 1156, 1161, 1190, 1210, 1213, 1222, 1238, 1259, 1266, 1270, 1288, 1318, 1319, 1329, 1340, 1343, 1356, 1371, 1377, 1392, 1394, 1398, 1401, 1407, 1410, 1417, 1424, 1437, 1464, 1479, 1487, 1494, 1496, 1503, 1507, 1531, 1644, 1769, 1836, 2976, 3020, 3028, 3029, 3046, 3049, 3057, 3060, 3068, 3074, 3078, 3080, 3096, 3100, 3114, 3119, 3124, 3512
Zero-point energy: 874 kJ/mol
Entropy at 298.15 K (vibrations below 60 cm^-1 counted as 60): 640.9 J/(mol K)
Rotational constants (GHz): 0.652, 0.110, 0.101

42
C13H18N2O9
H -0.484 -2.698 -2.316
O 1.562 -0.214 -1.426
O -1.001 0.420 5.012
C -0.133 1.570 2.528
N -1.668 -0.145 1.695
H 1.033 1.713 -1.094
C 1.315 1.421 -3.206
C 0.916 -2.038 -3.805
O 0.291 1.676 1.404
N -1.640 2.621 5.506
H 1.590 -2.152 -1.073
H 1.560 -2.902 -3.625
H -0.234 0.758 -1.844
C -2.078 1.320 4.843
C 0.061 -1.787 -2.566
C 0.375 -1.480 0.979
O 1.497 -1.766 1.271
H 2.652 -0.761 -3.649
O -0.115 -1.316 -0.259
O -2.044 2.772 6.646
H 2.389 1.610 -3.139
H -1.357 -2.231 1.990
H -1.369 0.285 0.826
C 0.859 -1.394 -1.344
C 1.052 0.480 -4.381
H 0.318 2.088 3.378
C -1.374 0.699 2.803
H -2.105 -0.932 3.955
O -0.181 -1.138 3.301
O -2.354 1.508 3.480
H 2.155 -1.143 -5.279
C 1.779 -0.871 -4.292
O -0.928 3.377 4.876
C -0.758 -1.318 1.982
C -1.180 -0.348 3.844
H -0.025 0.321 -4.498
H 0.236 -2.327 -4.609
H 0.838 2.385 -3.401
C 0.840 0.951 -1.847
H -0.694 -1.026 -2.766
H -2.971 1.018 5.385
H 1.374 0.996 -5.286

### CSc1nc(C(C)(C)C)co1, C8H13NOS

Harmonic vibrations (cm^-1): 42, 80, 111, 116, 158, 211, 224, 240, 280, 286, 301, 327, 346, 376, 444, 459, 533, 617, 671, 731, 742, 764, 844, 950, 953, 959, 966, 986, 989, 1009, 1051, 1054, 1116, 1171, 1208, 1250, 1258, 1317, 1345, 1362, 1396, 1400, 1426, 1466, 1483, 1484, 1495, 1496, 1507, 1510, 1526, 1547, 1636, 3028, 3030, 3034, 3064, 3104, 3107, 3108, 3112, 3123, 3126, 3164, 3168, 3305
Zero-point energy: 525 kJ/mol
Entropy at 298.15 K (vibrations below 60 cm^-1 counted as 60): 453.5 J/(mol K)
Rotational constants (GHz): 1.996, 0.552, 0.479

24
C8H13NOS
H 1.153 -1.412 3.314
S 3.064 -1.435 1.862
C -0.932 0.606 -0.790
H 1.147 -2.830 2.244
H -1.966 1.753 -2.295
H -1.613 0.650 1.265
N 0.753 -0.538 0.700
C -0.939 1.527 -2.006
C 0.479 0.296 -0.392
C 1.651 0.697 -0.928
H -0.436 2.470 -1.788
C 2.043 -0.581 0.749
H -1.172 -1.203 -1.967
H 2.275 -2.762 3.623
H -0.445 1.059 -2.858
C -1.638 1.288 0.383
H -1.630 -1.377 -0.269
H 1.935 1.323 -1.751
C 1.765 -2.183 2.857
O 2.678 0.137 -0.200
C -1.650 -0.703 -1.124
H -2.690 -0.503 -1.386
H -1.155 2.233 0.629
H -2.679 1.489 0.127